# Reaction enthalpies from bond strengths (calculated, gas phase, 298.15 K, bond dissociation enthalpies in kJ/mol, from a machine-learned potential, ±1.8 kJ/mol)

NC=C=O + chloromethane (CCl) → CC=C=O + NCl; broken C-N in NC=C=O 350, C-Cl in chloromethane (CCl) 350; formed C-C in CC=C=O 386, N-Cl in NCl 256; ΔH 700 - 642 = 58 kJ/mol

O=C=CC(F)F + hydrogen chloride (Cl) → O=C=CCl + FCF; broken C-C in O=C=CC(F)F 403, Cl-H in hydrogen chloride (Cl) 431; formed C-Cl in O=C=CCl 328, C-H in FCF 425; ΔH 834 - 753 = 81 kJ/mol